**Computed effects of one substituent (gas phase, 298.15 K, machine-learned potential, ±3 kJ/mol)**

Bond dissociation enthalpy:

| substituent | molecule | product | bond dissociation enthalpy (kJ/mol) |
| --- | --- | --- | --- |
| 2-thienyl | c1ccc(OCSSCc2cccs2)cc1 | [S]COc1ccccc1 + [S]Cc1cccs1 | 293 |
| 4-chlorophenyl | Clc1ccc(CSSCOc2ccccc2)cc1 | [S]Cc1ccc(Cl)cc1 + [S]COc1ccccc1 | 293 |
| trimethylsilyl | C[Si](C)(C)CSSCOc1ccccc1 | C[Si](C)(C)C[S] + [S]COc1ccccc1 | 268 |
| hydroxymethyl | OCCSSCOc1ccccc1 | OCC[S] + [S]COc1ccccc1 | 278 |
| H | CSSCOc1ccccc1 | C[S] + [S]COc1ccccc1 | 274 |

| substituent | molecule | product | bond dissociation enthalpy (kJ/mol) |
| --- | --- | --- | --- |
| aminomethyl | N#Cc1cccc(NC(=O)CCN)c1 | N#Cc1cccc(N[C]=O)c1 + [CH2]CN | 388 |
| dimethylamino | CN(C)CC(=O)Nc1cccc(C#N)c1 | [CH2]N(C)C + N#Cc1cccc(N[C]=O)c1 | 349 |
| bromo | N#Cc1cccc(NC(=O)CBr)c1 | N#Cc1cccc(N[C]=O)c1 + [CH2]Br | 362 |
| cyclopropyl | N#Cc1cccc(NC(=O)CC2CC2)c1 | N#Cc1cccc(N[C]=O)c1 + [CH2]C1CC1 | 362 |
| methoxycarbonyl | COC(=O)CC(=O)Nc1cccc(C#N)c1 | [CH2]C(=O)OC + N#Cc1cccc(N[C]=O)c1 | 359 |

Deprotonation enthalpy:

| substituent | molecule | product | deprotonation enthalpy (kJ/mol) |
| --- | --- | --- | --- |
| 4-aminophenyl | CS(=O)CSC(=O)Cc1ccc(N)cc1 | CS(=O)CSC(=O)[CH-]c1ccc(N)cc1 | 1426 |
| phenyl | CS(=O)CSC(=O)Cc1ccccc1 | CS(=O)CSC(=O)[CH-]c1ccccc1 | 1391 |
| tert-butyl | CS(=O)CSC(=O)CC(C)(C)C | CS(=O)CSC(=O)[CH-]C(C)(C)C | 1443 |
| methoxycarbonyl | COC(=O)CC(=O)SCS(C)=O | COC(=O)[CH-]C(=O)SCS(C)=O | 1378 |
| benzyl | CS(=O)CSC(=O)CCc1ccccc1 | CS(=O)CSC(=O)[CH-]Cc1ccccc1 | 1442 |